Geometry, calculated (gas phase, Å, at the energy minimum)

CC(=O)N(C)[C@@H]1[C@H](CO)CCN[C@H]1Oc1nnsn1, C10H17N5O3S:

36
CC(=O)N(C)[C@@H]1[C@H](CO)CCN[C@H]1Oc1nnsn1 C10H17N5O3S
N -1.81 -0.97 -1.39
N -3.04 2.40 0.83
C -0.02 -2.63 -0.94
H 1.69 0.28 -2.23
C 1.87 2.87 0.96
H 2.15 3.64 0.25
H 1.28 -2.00 0.64
H -0.37 0.42 -1.82
H 2.75 2.57 1.53
H 1.41 1.29 2.75
H -1.68 -2.83 -2.32
C 2.10 -1.21 -1.12
O 1.82 -0.66 -2.39
H 2.75 -0.55 -0.55
H -0.68 -0.77 0.94
C 1.32 1.71 0.17
O 1.41 1.71 -1.06
N -2.87 0.12 1.08
H 2.65 -2.14 -1.29
C 0.65 0.66 2.30
N 0.73 0.69 0.85
N -3.72 0.39 2.02
H -0.33 0.97 2.65
O -1.66 1.28 -0.59
S -4.02 2.01 2.04
H 0.61 -3.39 -1.41
H -0.60 -3.14 -0.16
C -0.93 0.09 -0.96
H -2.32 -1.33 -0.59
C -1.00 -2.05 -1.96
H 0.83 -0.36 2.64
H -0.46 -1.65 -2.82
C 0.87 -1.57 -0.28
C -0.01 -0.38 0.17
C -2.50 1.27 0.42
H 1.13 3.27 1.66

Rotational constants (GHz): 0.551, 0.277, 0.222

CC(=O)N(C)[C@@H]1CCC[C@@]2(C)C[C@@H](CO)COCS[C@H]12, C15H27NO3S:

47
CC(=O)N(C)[C@@H]1CCC[C@@]2(C)C[C@@H](CO)COCS[C@H]12 C15H27NO3S
H 1.17 3.63 -1.69
H 0.55 2.85 -4.09
C -1.62 -1.83 1.33
H 0.48 0.84 -2.59
H -1.93 1.86 -1.78
H 3.32 1.10 -0.63
C -2.84 -0.98 0.95
C -0.43 -0.93 1.63
C -1.36 -0.78 -1.66
H 1.86 -3.41 2.07
O -1.31 1.95 -4.20
C 1.63 -0.97 2.85
H -1.85 -2.43 2.21
C -2.47 0.36 0.29
H 1.01 -3.01 0.58
C -1.00 1.66 -1.23
C 2.86 -1.69 3.36
O 1.67 2.30 -0.30
H 3.51 -1.97 2.53
C -0.03 0.00 0.44
N 0.69 -1.69 2.18
S 1.53 -0.42 -0.39
C -0.31 2.62 -3.45
H -0.44 -0.95 -2.20
H 2.64 1.17 1.02
H -3.48 -1.56 0.28
H -0.95 1.12 -4.51
H -0.92 2.42 -0.45
C 0.93 -3.02 1.67
H 3.39 -1.00 4.00
H 2.60 -2.58 3.92
H 0.13 -3.70 1.96
H -1.38 -2.53 0.53
H -0.73 -0.25 2.43
C 1.37 2.56 -1.66
O 1.49 0.24 3.04
H -2.11 -0.43 -2.37
H -1.70 -1.73 -1.27
H -2.31 1.12 1.05
H 0.20 0.96 0.90
C 0.15 1.82 -2.23
C 2.41 1.14 -0.04
H -0.75 3.56 -3.14
H -3.29 0.70 -0.34
H -3.44 -0.77 1.84
C -1.19 0.28 -0.56
H 2.25 2.36 -2.28

Rotational constants (GHz): 0.505, 0.245, 0.193

CC(=O)N(C)[C@@H]1CCC[C@@]2(C)C[C@H](CO)COCS[C@H]12, C15H27NO3S:

47
CC(=O)N(C)[C@@H]1CCC[C@@]2(C)C[C@H](CO)COCS[C@H]12 C15H27NO3S
H 2.95 -1.03 -0.79
H -2.74 -1.33 4.53
C -1.93 -1.81 3.99
H -0.77 -2.36 -2.94
C 0.65 2.33 -1.47
C -0.90 -2.40 -0.78
H 0.38 -3.32 1.36
C -0.29 -0.08 0.12
H 1.35 -1.45 -2.51
C -1.15 -1.37 0.32
C 0.12 3.19 -0.31
C 0.03 -2.63 2.13
H -0.10 4.19 -0.69
C -1.06 2.14 1.50
H -0.98 -1.49 4.41
H 2.14 1.49 -0.17
C 1.38 3.24 -2.44
H -0.21 -3.23 3.01
O -1.11 2.70 0.22
H -1.73 -3.11 -0.80
H -2.18 -1.04 0.19
H 0.73 4.08 -2.71
H 0.84 -1.95 2.38
H 2.20 3.06 -4.20
H 2.28 3.64 -1.97
H 0.87 3.27 0.48
C 0.95 -0.21 -0.79
H 0.01 -2.99 -0.60
H 2.33 -0.67 0.83
H -2.01 -2.89 4.11
S 0.13 0.78 1.66
N -1.15 -1.93 1.66
C 1.58 1.18 -1.05
H -2.06 1.77 1.71
H 2.31 1.03 -1.85
H -0.76 2.87 2.26
H -0.94 0.62 -0.39
C -0.76 -1.66 -2.10
C 2.06 -1.06 -0.15
H 0.40 -0.03 -2.89
O 1.71 2.49 -3.60
C 0.52 -0.83 -2.15
H 1.77 -2.10 -0.04
H -0.22 1.94 -2.01
H -1.63 -1.01 -2.22
O -2.93 -0.63 2.19
C -2.05 -1.40 2.54

Rotational constants (GHz): 0.523, 0.241, 0.197

CC(=O)N(C)[C@@H]1OCC[C@@](C)(CN)[C@@H]1N(C)C, C12H25N3O2:

42
CC(=O)N(C)[C@@H]1OCC[C@@](C)(CN)[C@@H]1N(C)C C12H25N3O2
C 2.59 0.31 0.28
C -1.47 -0.91 -1.84
H -2.92 -0.57 -0.26
C -0.64 -0.14 0.77
C 0.28 0.48 -2.95
H 0.95 -2.07 -1.39
N 0.06 -0.21 2.04
C 1.67 -1.68 -0.67
C -2.15 -1.30 -0.54
H 2.61 -0.08 1.31
C -1.52 1.61 -1.65
H -2.00 1.68 -0.68
N -2.48 1.66 -2.76
H 0.06 -2.28 2.03
N 1.55 -0.24 -0.56
H -3.34 1.18 -2.51
H 0.94 1.34 -2.85
C -0.61 0.35 -1.71
H -0.35 0.62 -3.83
H -2.62 -2.28 -0.62
H 2.67 -1.91 -1.05
C 0.49 -1.48 2.61
H 2.49 1.40 0.34
H -1.44 0.59 0.91
H -0.87 2.48 -1.74
H 1.58 -1.58 2.60
H 1.53 -2.22 0.27
H 0.90 -0.40 -3.09
C 0.28 0.97 2.67
C 0.24 0.36 -0.41
H -2.21 -0.77 -2.62
H -0.85 -1.75 -2.16
H 1.12 1.94 4.35
H 3.57 0.09 -0.16
H 0.43 1.41 -0.18
H 0.42 0.35 4.73
O -0.09 2.04 2.18
H -2.73 2.61 -2.95
H 1.97 0.44 3.90
O -1.21 -1.40 0.52
C 0.99 0.92 4.00
H 0.14 -1.58 3.64

Rotational constants (GHz): 0.702, 0.357, 0.337

CC(=O)N(C)[C@@H]1OCC[C@@](C)(CN)[C@H]1N(C)C, C12H25N3O2:

42
CC(=O)N(C)[C@@H]1OCC[C@@](C)(CN)[C@H]1N(C)C C12H25N3O2
C -0.47 0.68 0.38
H -2.63 -1.45 -1.29
O -1.88 0.51 0.45
N 1.68 -0.46 -0.27
H 2.55 0.18 1.57
H 0.28 -1.22 1.02
O 0.16 3.32 2.68
H 0.49 1.27 3.57
C -1.96 -1.71 -0.47
H 2.39 -1.58 1.35
C 0.27 -0.64 0.09
H 1.30 0.92 -1.81
H -3.37 -0.77 0.88
C -0.42 -1.04 -2.36
H -2.16 -2.75 -0.21
H -0.94 -1.78 -2.98
C -0.48 -1.55 -0.92
H -1.86 0.40 -2.10
H 0.50 3.27 -0.42
H 1.25 -2.83 -1.17
H 0.62 -1.04 -2.68
C 2.03 0.73 -1.02
H -0.31 1.34 -0.47
C 0.20 -2.92 -0.90
N 0.02 1.36 1.56
H 0.47 -0.30 2.77
N -0.95 0.31 -2.54
H -1.07 0.51 -3.52
H -0.30 -3.59 -1.60
C -2.30 -0.82 0.71
H -1.06 0.52 3.16
H 3.61 -0.68 0.45
H -0.16 4.56 0.60
H 3.01 0.58 -1.48
C 2.60 -0.64 0.84
H 0.13 -3.36 0.10
C -0.23 3.51 0.35
H -1.84 -1.19 1.64
H -1.22 3.30 -0.05
H 2.09 1.62 -0.39
C -0.00 2.74 1.63
C -0.03 0.66 2.84

Rotational constants (GHz): 0.675, 0.381, 0.353